**Geometry and vibrations (calculated, gas phase, Å, at the energy minimum)**

COC(=O)[C@H]1CC[C@@H](C)C[C@@]1(C)Br, C10H17BrO2

30
COC(=O)[C@H]1CC[C@@H](C)C[C@@]1(C)Br
H 2.8468 1.5574 2.7967
C -2.9664 -0.7105 0.1098
C -0.8797 -1.9370 -0.6270
C 0.1305 -1.3782 0.3662
H -2.4846 -1.2794 -1.8705
H -3.6596 0.0949 -0.1329
H -1.9934 1.1774 -1.6331
H -0.3497 -2.2587 -1.5289
H 1.3389 -0.4800 -1.1623
C -1.9383 -0.9003 -1.0025
H -3.5435 -1.6275 0.2335
C 0.8568 -0.1746 -0.2262
H 3.8819 0.1654 2.4371
C 2.8970 0.4718 2.7787
H -2.5079 -0.4684 1.0650
Br -0.8307 1.8102 0.9964
H -0.8100 0.1789 -2.4573
H 1.0466 1.6448 -2.3071
H -0.1661 2.8013 -1.7290
H -1.3626 -2.8224 -0.2100
C -0.1077 0.9520 -0.6423
C 1.9859 0.3465 0.6406
H 0.8627 -2.1409 0.6304
H 1.3420 2.5592 -0.8285
H -0.3602 -1.0830 1.2932
O 2.8871 1.0379 0.2339
O 1.8838 -0.0516 1.9136
H 2.6823 0.0607 3.7582
C -1.2572 0.3870 -1.4782
C 0.5751 2.0671 -1.4175

Harmonic vibrations (cm^-1): 50, 59, 96, 123, 152, 169, 187, 220, 242, 250, 264, 283, 294, 332, 361, 386, 400, 416, 465, 505, 537, 645, 681, 761, 800, 817, 866, 892, 926, 962, 971, 996, 1020, 1045, 1063, 1077, 1111, 1138, 1146, 1161, 1185, 1209, 1220, 1231, 1258, 1292, 1303, 1321, 1340, 1354, 1378, 1388, 1389, 1404, 1422, 1425, 1468, 1478, 1488, 1492, 1496, 1498, 1500, 1507, 1508, 1512, 1780, 3002, 3015, 3017, 3030, 3038, 3040, 3061, 3066, 3075, 3078, 3106, 3110, 3114, 3139, 3148, 3163, 3179
Zero-point energy: 682.4 kJ/mol
Entropy at 298.15 K (vibrations below 60 cm^-1 counted as 60): 492.0 J/(mol K)
Rotational constants (GHz): 0.810, 0.509, 0.439

COC(=O)[C@H]1CC[C@H](CN)[C@H](C)C1, C10H19NO2

32
COC(=O)[C@H]1CC[C@H](CN)[C@H](C)C1
H 0.3968 0.7585 -2.1344
H -4.6331 -1.8291 0.6349
H 3.7844 -0.0635 -0.7450
C -2.1366 -1.2229 1.1497
H -1.7475 0.4589 -0.9178
H 0.4419 2.1105 0.6111
H -4.4535 -1.5370 2.3707
C 2.9525 0.5975 -0.9928
H 3.9506 1.2460 -2.6556
H 1.7060 0.4193 1.4486
H 2.5097 -1.0896 1.0736
N 3.0334 0.8901 -2.4233
H -5.2104 -0.2920 1.3384
O -3.2088 -0.4083 1.1510
C 0.4012 0.6796 -1.0438
C -0.8528 -0.1079 -0.6564
C 1.6546 -0.1159 -0.6430
H -0.5664 2.5891 -0.7482
H 2.3748 1.6156 -2.6751
H 3.0574 1.4875 -0.3590
H 0.3422 -2.2078 0.6823
H -0.9171 0.4691 1.4138
H -0.8778 -1.0425 -1.2248
O -2.2124 -2.4088 1.3503
C 1.6303 -0.4862 0.8389
C -0.8759 -0.4588 0.8379
C 0.3680 2.0977 -0.4759
H 1.1859 2.7054 -0.8632
C 0.3672 -1.2536 1.2125
H 0.3577 -1.4877 2.2775
C -4.4554 -1.0680 1.3903
H 1.6332 -1.0451 -1.2232

Harmonic vibrations (cm^-1): 28, 58, 97, 124, 144, 156, 169, 199, 230, 237, 248, 268, 303, 313, 346, 398, 452, 475, 487, 532, 601, 702, 753, 776, 835, 846, 880, 905, 918, 943, 976, 998, 1008, 1039, 1045, 1078, 1084, 1097, 1136, 1145, 1162, 1185, 1195, 1202, 1220, 1241, 1255, 1276, 1300, 1311, 1341, 1343, 1357, 1366, 1380, 1398, 1402, 1419, 1424, 1434, 1479, 1488, 1491, 1496, 1505, 1507, 1509, 1514, 1524, 1661, 1791, 2976, 3012, 3021, 3023, 3035, 3038, 3042, 3050, 3064, 3064, 3071, 3083, 3094, 3106, 3113, 3145, 3176, 3506, 3589
Zero-point energy: 756.1 kJ/mol
Entropy at 298.15 K (vibrations below 60 cm^-1 counted as 60): 488.7 J/(mol K)
Rotational constants (GHz): 1.889, 0.384, 0.349

COC(=O)[C@H]1CC[C@H](CN)[C@@H](C)C1, C10H19NO2

32
COC(=O)[C@H]1CC[C@H](CN)[C@@H](C)C1
H 2.6055 0.6064 0.3815
H -0.2735 -1.3018 -1.0909
C 2.1012 -4.1861 1.3123
H -0.0852 4.1663 -0.6363
H 1.2477 2.4719 -0.5268
C 1.6384 0.4120 -0.0834
N -0.8596 3.8114 -1.1801
O 2.7089 -2.2020 -0.2736
H -3.3978 0.6734 -0.4162
C -0.4121 -1.0237 -0.0403
H -1.4616 0.4471 1.0943
H 1.8386 0.1557 -1.1255
H -0.5006 1.1972 -1.6897
H 0.8106 -0.5615 1.6521
O 1.3838 -2.9501 1.3747
C -1.4868 2.6718 -0.5114
H -1.6983 2.8544 0.5520
H 1.6422 -4.8277 2.0558
C 0.9609 -0.7708 0.5891
C 0.7517 1.6480 -0.0125
C -1.3114 0.2087 0.0334
C -2.6663 -0.1142 -0.5869
H -2.5668 -0.2555 -1.6650
H -0.8982 -1.8648 0.4565
H 3.1518 -4.0256 1.5395
C -0.6298 1.4159 -0.6229
H 2.0168 -4.6242 0.3212
H -3.0697 -1.0350 -0.1651
C 1.7987 -2.0196 0.4946
H -1.5213 4.5707 -1.2623
H -2.4435 2.5032 -1.0030
H 0.6258 1.9486 1.0350

Harmonic vibrations (cm^-1): 24, 53, 93, 109, 132, 155, 178, 193, 202, 232, 262, 284, 296, 326, 350, 389, 434, 457, 480, 508, 535, 718, 774, 783, 832, 849, 891, 899, 922, 953, 966, 994, 1019, 1039, 1058, 1077, 1101, 1113, 1136, 1150, 1176, 1186, 1189, 1209, 1221, 1227, 1267, 1274, 1297, 1317, 1327, 1350, 1355, 1361, 1379, 1389, 1399, 1412, 1421, 1434, 1479, 1488, 1494, 1496, 1501, 1506, 1509, 1512, 1516, 1664, 1792, 2956, 2987, 2994, 3011, 3016, 3030, 3038, 3047, 3064, 3080, 3080, 3092, 3094, 3101, 3121, 3145, 3176, 3515, 3597
Zero-point energy: 755.2 kJ/mol
Entropy at 298.15 K (vibrations below 60 cm^-1 counted as 60): 492.5 J/(mol K)
Rotational constants (GHz): 1.728, 0.381, 0.330